Calculated geometry and vibrations (isolated molecules, Å, at the energy minimum)

CP(C)/C=C/[C@@H](O)c1ccc([N+](=O)[O-])cc1, C11H14NO3P:

Harmonic vibrations (cm^-1): 17, 19, 37, 55, 85, 91, 124, 171, 188, 200, 214, 248, 276, 280, 287, 308, 312, 347, 410, 418, 462, 511, 535, 547, 638, 666, 689, 706, 724, 764, 773, 808, 833, 849, 855, 871, 888, 900, 931, 968, 987, 1003, 1005, 1035, 1068, 1114, 1127, 1134, 1194, 1202, 1208, 1248, 1308, 1315, 1328, 1331, 1342, 1358, 1387, 1410, 1441, 1467, 1468, 1477, 1482, 1534, 1584, 1650, 1656, 1666, 3004, 3025, 3027, 3084, 3114, 3114, 3130, 3130, 3147, 3181, 3224, 3235, 3237, 3841
Zero-point energy: 616 kJ/mol
Entropy at 298.15 K (vibrations below 60 cm^-1 counted as 60): 553.5 J/(mol K)
Rotational constants (GHz): 0.979, 0.179, 0.157

30
CP(C)/C=C/[C@@H](O)c1ccc([N+](=O)[O-])cc1
H -1.091 0.154 4.927
H 3.114 -1.378 -0.944
O 2.679 -0.328 1.063
H 0.181 -1.439 1.207
H 2.655 -0.237 2.018
O 1.967 -1.633 -5.559
C 2.329 -0.935 -1.537
H -0.481 0.675 -3.658
H 1.467 1.306 0.680
C -0.613 0.375 1.927
H 2.941 -1.861 -3.391
C 2.240 -1.207 -2.898
C -1.940 0.530 4.358
H -3.488 0.347 0.928
C 1.473 0.218 0.550
C -3.371 0.648 1.968
C 0.294 0.237 -3.050
C 1.412 -0.083 -0.929
H -0.486 1.457 1.963
C 0.397 0.498 -1.693
H -3.147 1.715 2.011
H -4.314 0.465 2.482
P -2.052 -0.364 2.755
O 0.200 -0.387 -5.680
H -2.845 0.342 4.935
H -1.828 1.607 4.219
C 0.282 -0.360 1.260
C 1.224 -0.616 -3.628
H -0.320 1.155 -1.220
N 1.123 -0.900 -5.065

CP(C)/C=C\[C@@H](O)c1ccc([N+](=O)[O-])cc1, C11H14NO3P:

Harmonic vibrations (cm^-1): 13, 28, 38, 57, 61, 116, 127, 170, 194, 205, 214, 228, 270, 275, 290, 306, 344, 370, 416, 469, 477, 524, 534, 570, 637, 678, 692, 704, 725, 728, 750, 773, 830, 843, 854, 871, 886, 895, 925, 969, 987, 1002, 1006, 1034, 1046, 1087, 1123, 1133, 1194, 1205, 1212, 1248, 1317, 1317, 1331, 1331, 1350, 1384, 1386, 1418, 1447, 1466, 1468, 1477, 1481, 1534, 1584, 1648, 1655, 1657, 3026, 3028, 3046, 3102, 3115, 3116, 3128, 3131, 3142, 3175, 3220, 3234, 3235, 3840
Zero-point energy: 617 kJ/mol
Entropy at 298.15 K (vibrations below 60 cm^-1 counted as 60): 551.5 J/(mol K)
Rotational constants (GHz): 0.956, 0.209, 0.178

30
CP(C)/C=C\[C@@H](O)c1ccc([N+](=O)[O-])cc1
H -0.275 0.529 -3.465
C -2.019 -0.720 -0.717
H 2.450 3.982 0.154
C 2.138 2.955 0.256
C 1.381 0.296 0.587
C 2.497 2.240 1.387
C 2.134 0.914 1.572
H -0.969 -2.005 1.839
C 1.383 2.320 -0.723
C -1.689 -2.603 1.281
H 0.469 -0.743 -1.666
C 0.999 0.991 -0.561
O 3.599 2.254 3.411
C -2.858 -3.327 -1.145
N 3.296 2.906 2.422
H -2.929 -3.216 -2.226
H -1.757 1.312 -1.193
H -3.054 -0.544 -0.430
P -1.388 -2.416 -0.524
O 3.609 4.072 2.235
H 1.091 -0.741 0.704
H -1.552 -3.648 1.557
H -2.697 -2.292 1.558
H 2.445 0.394 2.464
O 0.284 0.972 -2.823
C 0.136 0.294 -1.582
C -1.303 0.326 -1.145
H -2.743 -4.386 -0.920
H -3.780 -2.965 -0.688
H 1.100 2.848 -1.620

CS(=O)(=O)[C@@H](O)/C=C/C(F)(F)F, C5H7F3O3S:

Harmonic vibrations (cm^-1): 28, 52, 67, 114, 148, 175, 206, 224, 240, 294, 320, 391, 401, 449, 459, 465, 523, 557, 578, 614, 691, 735, 818, 888, 897, 962, 973, 991, 1011, 1143, 1161, 1185, 1196, 1242, 1278, 1303, 1323, 1352, 1363, 1377, 1427, 1456, 1463, 1740, 3010, 3066, 3172, 3184, 3202, 3220, 3783
Zero-point energy: 340 kJ/mol
Entropy at 298.15 K (vibrations below 60 cm^-1 counted as 60): 467.0 J/(mol K)
Rotational constants (GHz): 1.750, 0.383, 0.365

19
CS(=O)(=O)[C@@H](O)/C=C/C(F)(F)F
C -0.545 0.781 -0.920
H 0.509 2.294 -1.440
F -0.215 -3.311 -0.008
O -2.428 1.145 0.884
C 0.015 1.326 1.797
O -1.016 3.075 0.173
O 0.656 1.346 -1.346
C 0.770 -1.303 -0.747
H -1.279 -1.182 -0.283
C -0.389 -0.667 -0.619
S -1.152 1.688 0.527
H 1.011 1.565 1.433
F 1.323 -3.439 -1.512
F 1.842 -2.944 0.517
H -0.252 1.970 2.632
C 0.919 -2.753 -0.436
H -0.070 0.280 2.075
H 1.664 -0.804 -1.091
H -1.365 0.931 -1.633

CS(=O)(=O)[C@@H](O)/C=C\C(F)(F)F, C5H7F3O3S:

Harmonic vibrations (cm^-1): 32, 51, 56, 126, 161, 178, 205, 241, 275, 309, 335, 384, 412, 457, 471, 479, 520, 540, 581, 601, 687, 745, 773, 837, 869, 968, 973, 1010, 1035, 1119, 1158, 1176, 1192, 1238, 1266, 1309, 1323, 1348, 1377, 1401, 1458, 1463, 1468, 1734, 3064, 3090, 3170, 3172, 3182, 3203, 3776
Zero-point energy: 341 kJ/mol
Entropy at 298.15 K (vibrations below 60 cm^-1 counted as 60): 462.5 J/(mol K)
Rotational constants (GHz): 1.530, 0.518, 0.473

19
CS(=O)(=O)[C@@H](O)/C=C\C(F)(F)F
S 0.955 -0.537 -1.223
H -1.032 0.455 2.640
C 0.761 -2.193 -0.645
H -1.655 -0.803 0.739
H -0.429 1.309 -1.079
C -1.019 0.061 0.592
H -1.307 -0.271 -2.548
H 0.753 -2.192 0.441
H -0.156 -2.601 -1.059
O -1.624 -0.306 -1.638
F 0.423 2.555 0.553
H 1.624 -2.737 -1.021
F 1.329 1.755 2.337
O 1.993 0.105 -0.477
O 0.992 -0.569 -2.661
C 0.164 2.003 1.738
F -0.467 2.930 2.475
C -0.629 0.266 -0.833
C -0.677 0.768 1.668